**Proton affinities of CC(=O)ON1CC1 (computed, isolated molecules, 298.15 K, machine-learned potential, ±0.019 eV)**

ion formed	atom	proton affinity (eV)
CC(=O)O[NH+]1CC1	N	9.174